**Reaction energies (calculated, gas phase, 298.15 K, from a machine-learned potential, ±3 kJ/mol)**

{"reaction": "CSC(C)COC(C)=O + ClCl (chlorine) -> CSC(C)(Cl)COC(C)=O + Cl (hydrogen chloride)", "reaction_enthalpy_kj_per_mol": -130.4}
{"reaction": "CSCC(C)Br -> C=CCSC + Br (hydrogen bromide)", "reaction_enthalpy_kj_per_mol": 78.8}
{"reaction": "CSCC(C)C#N + ClCl (chlorine) -> CSCC(C)(Cl)C#N + Cl (hydrogen chloride)", "reaction_enthalpy_kj_per_mol": -113.2}
{"reaction": "CSCC(C)C(F)(F)F + OO (hydrogen peroxide) -> CC(CS(C)=O)C(F)(F)F + O (water)", "reaction_enthalpy_kj_per_mol": -218.7}